Computed conformers (gas phase, atoms numbered as in the SMILES, hydrogens last, ±0.4 kJ/mol)

OCCc1[nH]nnc1/C=N\c1ccccn1

conformer: shape, relative energy (kJ/mol)
1: H17-O1-C2-C3 176°; O1-C2-C3-C4 -67°; C2-C3-C4-N5 53°; N7-C8-C9-N10 -161°; C9-N10-C11-C12 -127°; hydrogen bond N5-H···O1 2.17 Å, 0.00
2: H17-O1-C2-C3 178°; O1-C2-C3-C4 65°; C2-C3-C4-N5 -41°; N7-C8-C9-N10 -158°; C9-N10-C11-C12 -133°; hydrogen bond N5-H···O1 2.12 Å, 1.14
3: H17-O1-C2-C3 70°; O1-C2-C3-C4 62°; C2-C3-C4-N5 -27°; N7-C8-C9-N10 -154°; C9-N10-C11-C12 -132°; hydrogen bond N5-H···O1 2.13 Å, 2.20
4: H17-O1-C2-C3 -84°; O1-C2-C3-C4 -64°; C2-C3-C4-N5 52°; N7-C8-C9-N10 -132°; C9-N10-C11-C12 66°; hydrogen bond N5-H···O1 2.26 Å, 2.33
5: H17-O1-C2-C3 -180°; O1-C2-C3-C4 65°; C2-C3-C4-N5 -48°; N7-C8-C9-N10 23°; C9-N10-C11-C12 -118°; hydrogen bond N5-H···O1 2.22 Å, 7.35

OCCc1c(C(F)F)ccnc1/C=N/O

1: H16-O1-C2-C3 -170°; O1-C2-C3-C4 67°; C2-C3-C4-C5 -95°; C4-C5-C6-F7 -73°; N11-C12-C13-N14 170°, 0.00
2: H16-O1-C2-C3 -44°; O1-C2-C3-C4 -52°; C2-C3-C4-C5 -88°; C4-C5-C6-F7 72°; N11-C12-C13-N14 155°; hydrogen bond O1-H···N14 1.98 Å, 5.44
3: H16-O1-C2-C3 67°; O1-C2-C3-C4 -174°; C2-C3-C4-C5 -95°; C4-C5-C6-F7 -77°; N11-C12-C13-N14 170°, 7.60
4: H16-O1-C2-C3 -177°; O1-C2-C3-C4 -178°; C2-C3-C4-C5 -97°; C4-C5-C6-F7 -174°; N11-C12-C13-N14 174°, 8.70

OCCc1c(C(F)F)nnnc1C(F)(F)F

1: H17-O1-C2-C3 -61°; O1-C2-C3-C4 -49°; C2-C3-C4-C5 104°; C4-C5-C6-F7 -59°; N11-C12-C13-F14 -96°, 0.00
2: H17-O1-C2-C3 -177°; O1-C2-C3-C4 -178°; C2-C3-C4-C5 -90°; C4-C5-C6-F7 -60°; N11-C12-C13-F14 -115°, 0.33
3: H17-O1-C2-C3 74°; O1-C2-C3-C4 -179°; C2-C3-C4-C5 -89°; C4-C5-C6-F7 -60°; N11-C12-C13-F14 -115°, 0.33
4: H17-O1-C2-C3 -65°; O1-C2-C3-C4 -51°; C2-C3-C4-C5 -82°; C4-C5-C6-F7 -55°; N11-C12-C13-F14 0°, 0.54
5: H17-O1-C2-C3 68°; O1-C2-C3-C4 55°; C2-C3-C4-C5 -84°; C4-C5-C6-F7 -18°; N11-C12-C13-F14 -116°, 6.60

OCCc1c(Cl)c(Cl)nn1C#COCNC#CCl

1: H19-O1-C2-C3 -64°; O1-C2-C3-C4 65°; C2-C3-C4-C5 -100°; C12-O13-C14-N15 -45°; O13-C14-N15-C16 -57°, 0.00
2: H19-O1-C2-C3 177°; O1-C2-C3-C4 -179°; C2-C3-C4-C5 -97°; C12-O13-C14-N15 -47°; O13-C14-N15-C16 -60°, 1.88
3: H19-O1-C2-C3 65°; O1-C2-C3-C4 -65°; C2-C3-C4-C5 97°; C12-O13-C14-N15 -62°; O13-C14-N15-C16 -67°, 3.32
4: H19-O1-C2-C3 56°; O1-C2-C3-C4 55°; C2-C3-C4-C5 -98°; C12-O13-C14-N15 -63°; O13-C14-N15-C16 -67°, 5.08
5: H19-O1-C2-C3 -169°; O1-C2-C3-C4 64°; C2-C3-C4-C5 79°; C12-O13-C14-N15 -63°; O13-C14-N15-C16 -67°, 5.44

OCCc1c(F)cccc1OC[C@H]1CCCc2n[nH]nc2CC1

1: H24-O1-C2-C3 177°; O1-C2-C3-C4 177°; C2-C3-C4-C5 99°; C9-C10-O11-C12 -3°; C10-O11-C12-C13 -173°, 0.00
2: H24-O1-C2-C3 -179°; O1-C2-C3-C4 -178°; C2-C3-C4-C5 -96°; C9-C10-O11-C12 -11°; C10-O11-C12-C13 -73°, 5.83
3: H24-O1-C2-C3 -21°; O1-C2-C3-C4 -57°; C2-C3-C4-C5 -91°; C9-C10-O11-C12 2°; C10-O11-C12-C13 -179°, 6.04
4: H24-O1-C2-C3 -59°; O1-C2-C3-C4 63°; C2-C3-C4-C5 -103°; C9-C10-O11-C12 3°; C10-O11-C12-C13 177°, 7.02
5: H24-O1-C2-C3 66°; O1-C2-C3-C4 176°; C2-C3-C4-C5 95°; C9-C10-O11-C12 -2°; C10-O11-C12-C13 -176°, 8.18

OCCc1c(/N=C/c2c[nH]nn2)ccc2c1CCCC2

1: H21-O1-C2-C3 -23°; O1-C2-C3-C4 77°; C2-C3-C4-C5 -82°; C4-C5-N6-C7 -145°; N6-C7-C8-C9 -1°; hydrogen bond O1-H···N6 1.87 Å, 0.00
2: H21-O1-C2-C3 -68°; O1-C2-C3-C4 73°; C2-C3-C4-C5 -5°; C4-C5-N6-C7 141°; N6-C7-C8-C9 8°; hydrogen bond O1-H···N6 1.88 Å, 6.88
3: H21-O1-C2-C3 64°; O1-C2-C3-C4 -59°; C2-C3-C4-C5 -79°; C4-C5-N6-C7 -138°; N6-C7-C8-C9 2°, 8.59
4: H21-O1-C2-C3 19°; O1-C2-C3-C4 -75°; C2-C3-C4-C5 84°; C4-C5-N6-C7 145°; N6-C7-C8-C9 0°; hydrogen bond O1-H···N6 1.87 Å, 8.76
5: H21-O1-C2-C3 -20°; O1-C2-C3-C4 75°; C2-C3-C4-C5 -84°; C4-C5-N6-C7 -143°; N6-C7-C8-C9 0°; hydrogen bond O1-H···N6 1.87 Å, 9.55